## Conformers, computed (isolated molecules, atoms numbered as in the SMILES, hydrogens last, ±0.004 eV)

### COC(=O)C(=O)Cl

conformer: shape | energy above the lowest (eV)
- 1: C1-O2-C3-O4 0°; O2-C3-C5-O6 89° | 0.000
- 2: C1-O2-C3-O4 177°; O2-C3-C5-O6 -65° | 0.238

### COC(=O)C(=O)OC

- 1: C1-O2-C3-O4 0°; O2-C3-C5-O6 0°; C3-C5-O7-C8 180° | 0.000
- 2: C1-O2-C3-O4 0°; O2-C3-C5-O6 -102°; C3-C5-O7-C8 178° | 0.027
- 3: C1-O2-C3-O4 -2°; O2-C3-C5-O6 -60°; C3-C5-O7-C8 -7° | 0.251

### COC(=O)C(=O)c1ccc(C)cc1

- 1: C1-O2-C3-O4 -1°; O2-C3-C5-O6 -50°; C3-C5-C7-C8 -5° | 0.000
- 2: C1-O2-C3-O4 2°; O2-C3-C5-O6 53°; C3-C5-C7-C8 -177° | 0.000
- 3: C1-O2-C3-O4 1°; O2-C3-C5-O6 52°; C3-C5-C7-C8 -178° | 0.001
- 4: C1-O2-C3-O4 178°; O2-C3-C5-O6 -63°; C3-C5-C7-C8 -180° | 0.206

### COC(=O)C(=O)c1ccc(Cl)cc1

- 1: C1-O2-C3-O4 -1°; O2-C3-C5-O6 -50°; C3-C5-C7-C8 -4° | 0.000
- 2: C1-O2-C3-O4 178°; O2-C3-C5-O6 -61°; C3-C5-C7-C8 180° | 0.217

### COC(=O)C(N)=O

- 1: C1-O2-C3-O4 0°; O2-C3-C5-N6 180°; C3-C5-N6-H11 -180° | 0.000
- 2: C1-O2-C3-O4 0°; O2-C3-C5-N6 -1°; C3-C5-N6-H11 1° | 0.104
- 3: C1-O2-C3-O4 174°; O2-C3-C5-N6 168°; C3-C5-N6-H11 8° | 0.245

### COCC(=O)C(=O)B(O)O

- 1: C1-O2-C3-C4 170°; O2-C3-C4-O5 119°; C3-C4-C6-O7 -22°; C4-C6-B8-O9 6°; C6-B8-O9-H16 3°; hydrogen bond O9-H···O5 2.05 Å | 0.000
- 2: C1-O2-C3-C4 78°; O2-C3-C4-O5 -100°; C3-C4-C6-O7 18°; C4-C6-B8-O9 176°; C6-B8-O9-H16 1°; hydrogen bond O10-H···O5 2.02 Å | 0.012
- 3: C1-O2-C3-C4 -164°; O2-C3-C4-O5 -120°; C3-C4-C6-O7 27°; C4-C6-B8-O9 -14°; C6-B8-O9-H16 0°; hydrogen bond O9-H···O5 1.98 Å | 0.055
- 4: C1-O2-C3-C4 77°; O2-C3-C4-O5 -160°; C3-C4-C6-O7 -149°; C4-C6-B8-O9 -136°; C6-B8-O9-H16 -179° | 0.324
- 5: C1-O2-C3-C4 -173°; O2-C3-C4-O5 -161°; C3-C4-C6-O7 -145°; C4-C6-B8-O9 40°; C6-B8-O9-H16 176° | 0.352